**Tautomers, calculated (gas phase, 298.15 K, ±1.5 kJ/mol)**

tautomer A: tautomer B; ΔH (A to B) (kJ/mol); ΔG (A to B) (kJ/mol); B at equilibrium (%)
Cc1cncc(O)c1: C=C1C=NCC(=O)C1; 94; 94; <1
Cc1cncc(O)c1: C=C1C=NCC(O)=C1; 101; 104; <1
Cc1cncc(O)c1: CC1=CN=CC(=O)C1; 82; 81; <1
Cc1cncc(O)c1: C=C1C=NC=C(O)C1; 122; 123; <1